# Proton affinities, calculated (gas phase, 298.15 K, from a machine-learned potential, ±0.5 kcal/mol)

## CC(OS(C)(=O)=O)c1ccco1

ion formed                  atom  proton affinity (kcal/mol)
CC(OS(C)(=O)=[OH+])c1ccco1  O     198.9

## CC(OS(C)(=O)=O)c1ccncc1

ion formed                   atom  proton affinity (kcal/mol)
CC(OS(C)(=O)=O)c1cc[nH+]cc1  N     227.5
CC(OS(C)(=O)=[OH+])c1ccncc1  O     194.4
CC([OH+]S(C)(=O)=O)c1ccncc1  O     180.0

## CCCCOS(C)(=O)=O

ion formed           atom  proton affinity (kcal/mol)
CCCCOS(C)(=O)=[OH+]  O     192.9
CCCC[OH+]S(C)(=O)=O  O     179.8